**Computed enthalpies of isomers (gas phase, 298.15 K, ±0.3 kcal/mol)**

C5H7N3

isomer,enthalpy above the lowest of these (kcal/mol)
C=Cc1cc(N)n[nH]1,0.0
NNc1ccncc1,3.4
NNc1cccnc1,6.5
C1Cc2nn[nH]c2C1,9.2

C6H9FO3

isomer,enthalpy above the lowest of these (kcal/mol)
COC[C@@H]1C(=O)OC[C@H]1F,0.0
COC[C@@H]1C(=O)OC[C@@H]1F,0.6